## Bond lengths and angles, computed (isolated molecules, atoms numbered as in the SMILES, hydrogens last)

### C#CCC(=C)CO/C=C\C(N)=O

bond: length (Å)
C1#C2: 1.205
C2-C3: 1.464
C3-C4: 1.510
C4=C5: 1.332
C4-C6: 1.500
C6-O7: 1.431
O7-C8: 1.358
C8=C9: 1.336
C9-C10: 1.483
C10-N11: 1.358
C10=O12: 1.221

angle: value (degrees)
C1-C2-C3: 178.4
C2-C3-C4: 112.6
C3-C4-C5: 122.4
C3-C4-C6: 116.0
C5-C4-C6: 121.5
C4-C6-O7: 111.1
C6-O7-C8: 114.3
O7-C8-C9: 123.5
C8-C9-C10: 128.3
C9-C10-N11: 117.4
C9-C10-O12: 120.2
N11-C10-O12: 122.3

### NS(=O)(=O)[C@@H]1C[C@](NC(=O)c2ncccn2)(B(O)O)CCO1

bond: length (Å)
N1-S2: 1.633
S2=O3: 1.429
S2=O4: 1.426
S2-C5: 1.810
C5-C6: 1.525
C6-C7: 1.539
C7-N8: 1.476
N8-C9: 1.343
C9=O10: 1.224
C9-C11: 1.517
C11:N12: 1.329
N12:C13: 1.333
C13:C14: 1.388
C14:C15: 1.386
C15:N16: 1.333
C7-B17: 1.616
B17-O18: 1.364
B17-O19: 1.350
C7-C20: 1.527
C20-C21: 1.513
C21-O22: 1.437
O22-C5: 1.400
N16:C11: 1.336

angle: value (degrees)
N1-S2-O3: 106.6
N1-S2-O4: 106.8
N1-S2-C5: 105.3
O3-S2-O4: 122.0
O3-S2-C5: 107.7
O4-S2-C5: 107.4
S2-C5-C6: 111.7
S2-C5-O22: 110.5
C6-C5-O22: 115.5
C5-C6-C7: 114.5
C6-C7-N8: 107.8
C6-C7-B17: 116.2
C6-C7-C20: 107.3
N8-C7-B17: 106.4

### Cc1ccc(N(C(=O)O)S(C)(=O)=O)cc1

bond: length (Å)
C1-C2: 1.502
C2:C3: 1.394
C3:C4: 1.389
C4:C5: 1.387
C5-N6: 1.443
N6-C7: 1.434
C7=O8: 1.195
C7-O9: 1.322
N6-S10: 1.660
S10-C11: 1.759
S10=O12: 1.437
S10=O13: 1.419
C5:C14: 1.389
C14:C15: 1.388
C15:C2: 1.395

angle: value (degrees)
C1-C2-C3: 120.8
C1-C2-C15: 120.7
C3-C2-C15: 118.4
C2-C3-C4: 121.2
C3-C4-C5: 119.4
C4-C5-N6: 119.7
C4-C5-C14: 120.5
N6-C5-C14: 119.8
C5-N6-C7: 116.3
C5-N6-S10: 115.7
C7-N6-S10: 126.6
N6-C7-O8: 119.9
N6-C7-O9: 116.8
O8-C7-O9: 123.3